Enthalpies of isomers (computed, gas phase, 298.15 K):

**C6H9F3N2O (±0.9 kJ/mol)**

isomer: relative enthalpy (kJ/mol)
FC(F)(F)O[C@H]1N[C@H]2NCC[C@@H]21: 141
FC(F)(F)O[C@H]1N[C@H]2NCC[C@H]21: 0
FC(F)(F)O[C@H]1N[C@@H]2NCC[C@@H]21: 8
FC(F)(F)O[C@H]1N[C@@H]2NCC[C@H]21: 145

**C13H18N4O6 (±1.4 kJ/mol)**

CO[C@H]1CN[C@@](C#COCN)(C(=O)Oc2ncon2)CCOC1: 0
CO[C@H]1CN[C@](C#COCN)(C(=O)Oc2ncon2)CCOC1: 1

**C7H12O2 (±0.8 kJ/mol)**

CCO/C=C\CC(C)=O: 1
CCO/C=C/CC(C)=O: 0

**C8H12N4Si (±2 kJ/mol)**

C[Si](C)(C)c1nncc2nc[nH]c12: 0
C[Si](C)(C)c1nncc2cn[nH]c12: 62